Effects of one substituent (computed, isolated molecules, 298.15 K, ±0.6 kcal/mol)

**Bond dissociation enthalpy**

substituent: molecule | product | bond dissociation enthalpy (kcal/mol)
chloro: NC(Cl)C(=O)NCc1ccccc1 | [NH2] + O=C([CH]Cl)NCc1ccccc1 | 83.7
nitro: NC(C(=O)NCc1ccccc1)[N+](=O)[O-] | [NH2] + O=C([CH][N+](=O)[O-])NCc1ccccc1 | 87.7
methylsulfonyl: CS(=O)(=O)C(N)C(=O)NCc1ccccc1 | CS(=O)(=O)[CH]C(=O)NCc1ccccc1 + [NH2] | 88.2
H: NCC(=O)NCc1ccccc1 | [NH2] + [CH2]C(=O)NCc1ccccc1 | 84.3
dimethylamino: CN(C)C(N)C(=O)NCc1ccccc1 | CN(C)[CH]C(=O)NCc1ccccc1 + [NH2] | 77.7
cyano: N#CC(N)C(=O)NCc1ccccc1 | N#C[CH]C(=O)NCc1ccccc1 + [NH2] | 75.4
hydroxy: NC(O)C(=O)NCc1ccccc1 | [NH2] + O=C([CH]O)NCc1ccccc1 | 80.3
acetamido: CC(=O)NC(N)C(=O)NCc1ccccc1 | CC(=O)N[CH]C(=O)NCc1ccccc1 + [NH2] | 77.8
mercapto: NC(S)C(=O)NCc1ccccc1 | [NH2] + O=C([CH]S)NCc1ccccc1 | 74.1
methylthio: CSC(N)C(=O)NCc1ccccc1 | CS[CH]C(=O)NCc1ccccc1 + [NH2] | 77.7
ethynyl: C#CC(N)C(=O)NCc1ccccc1 | C#C[CH]C(=O)NCc1ccccc1 + [NH2] | 70.7
bromo: NC(Br)C(=O)NCc1ccccc1 | [NH2] + O=C([CH]Br)NCc1ccccc1 | 85.7

aminomethyl: NCCC(N)CCc1ccccc1 | [NH]C(CCN)CCc1ccccc1 + [H] | 101.0
phenyl: NC(CCc1ccccc1)Cc1ccccc1 | [NH]C(CCc1ccccc1)Cc1ccccc1 + [H] | 100.3
cyclopropyl: NC(CCc1ccccc1)CC1CC1 | [NH]C(CCc1ccccc1)CC1CC1 + [H] | 99.8
vinyl: C=CCC(N)CCc1ccccc1 | C=CCC([NH])CCc1ccccc1 + [H] | 100.6
acetyl: CC(=O)CC(N)CCc1ccccc1 | CC(=O)CC([NH])CCc1ccccc1 + [H] | 100.6
dimethylamino: CN(C)CC(N)CCc1ccccc1 | CN(C)CC([NH])CCc1ccccc1 + [H] | 100.3
carboxy: NC(CCc1ccccc1)CC(=O)O | [NH]C(CCc1ccccc1)CC(=O)O + [H] | 101.0
acetoxy: CC(=O)OCC(N)CCc1ccccc1 | CC(=O)OCC([NH])CCc1ccccc1 + [H] | 100.9
cyano: N#CCC(N)CCc1ccccc1 | N#CCC([NH])CCc1ccccc1 + [H] | 101.5
ethyl: CCCC(N)CCc1ccccc1 | CCCC([NH])CCc1ccccc1 + [H] | 99.9
tert-butyl: CC(C)(C)CC(N)CCc1ccccc1 | CC(C)(C)CC([NH])CCc1ccccc1 + [H] | 99.2
hydroxymethyl: NC(CCO)CCc1ccccc1 | [NH]C(CCO)CCc1ccccc1 + [H] | 101.5

**Proton affinity**

substituent: molecule | product | proton affinity (kcal/mol)
carboxy: O=C(O)c1cc(CCO)on1 | O=C(O)c1cc(CCO)o[nH+]1 | 208.0
methylsulfinyl: CS(=O)c1cc(CCO)on1 | CS(=O)c1cc(CCO)o[nH+]1 | 210.9
H: OCCc1ccno1 | OCCc1cc[nH+]o1 | 210.6
methyl: Cc1cc(CCO)on1 | Cc1cc(CCO)o[nH+]1 | 215.8
4-chlorophenyl: OCCc1cc(-c2ccc(Cl)cc2)no1 | OCCc1cc(-c2ccc(Cl)cc2)[nH+]o1 | 216.0
ethyl: CCc1cc(CCO)on1 | CCc1cc(CCO)o[nH+]1 | 217.1